One bond to hydrogen stretched or pressed, calculated positions (Å) and forces (eV/Å, ±0.009). Atoms in the order of the SMILES, hydrogens last

| molecule | bond | relaxed length (Å) | length (Å) | force on H, away from its neighbour (eV/Å) | energy above the relaxed shape (eV) |
| --- | --- | --- | --- | --- | --- |
| CS/C=C\[C@H](C=O)c1ccc(C#N)cc1 | C14–H25 | 1.080 | 1.296 | -4.225 | 0.558 |
| N#C[SiH2]CCCO | C4–H10 | 1.092 | 1.309 | -3.883 | 0.519 |
| COCCCOS(C)(=O)=O | C4–H16 | 1.091 | 1.004 | 3.659 | 0.146 |
| COCC[C@H](N=O)P(C)C | C1–H11 | 1.095 | 1.422 | -4.224 | 0.949 |
| CC(C)/C=C/OCC1CCC1 | C10–H26 | 1.089 | 1.198 | -2.610 | 0.157 |
| O=CC#CCCO | C6–H12 | 1.087 | 1.197 | -2.663 | 0.161 |
| C=CC[C@H](Cl)CCc1ccc(C#N)cc1 | C9–H26 | 1.082 | 1.407 | -4.777 | 1.044 |

**CS/C=C\[C@H](C=O)c1ccc(C#N)cc1**

{"atoms": ["C", "S", "C", "C", "C", "C", "O", "C", "C", "C", "C", "C", "N", "C", "C", "H", "H", "H", "H", "H", "H", "H", "H", "H", "H", "H"],
 "positions": [[-1.554, -1.328, -3.941], [-0.7, -0.598, -2.531], [-1.426, -1.531, -1.243], [-0.832, -1.764, -0.068], [0.56, -1.314, 0.256], [1.223, -2.195, 1.298], [0.656, -3.047, 1.933], [0.605, 0.119, 0.757], [0.041, 0.44, 1.995], [0.056, 1.746, 2.458], [0.64, 2.749, 1.681], [0.661, 4.102, 2.155], [0.679, 5.196, 2.537], [1.207, 2.437, 0.445], [1.188, 1.125, -0.008], [-1.291, -2.376, -4.052], [-2.629, -1.216, -3.831], [-1.229, -0.78, -4.823], [-2.436, -1.879, -1.427], [-1.37, -2.302, 0.701], [1.176, -1.362, -0.649], [2.292, -1.979, 1.467], [-0.413, -0.336, 2.596], [-0.377, 1.995, 3.415], [1.744, 3.375, -0.27], [1.619, 0.883, -0.97]],
 "forces": [[0.031, 0.026, -0.027], [-0.007, -0.013, -0.009], [0.012, 0.008, 0.032], [-0.009, -0.005, -0.016], [-0.003, -0.001, -0.04], [0.05, 0.059, -0.024], [-0.043, -0.052, 0.035], [-0.031, 0.017, 0.083], [0.004, 0.017, 0.001], [0.005, -0.084, -0.041], [0.092, 0.193, -0.09], [-0.009, 0.09, 0.029], [-0.001, -0.071, -0.018], [1.584, 2.726, -2.123], [0.109, 0.159, -0.172], [-0.001, -0.008, 0.002], [-0.021, -0.002, 0.006], [-0.008, -0.007, 0.019], [0.007, 0.001, -0.004], [-0.002, -0.003, 0.005], [-0.001, -0.005, 0.004], [-0.003, 0.0, -0.003], [-0.004, -0.002, 0.0], [0.001, 0.017, 0.005], [-1.753, -3.047, 2.343], [-0.001, -0.013, 0.003]]}

**N#C[SiH2]CCCO**

{"atoms": ["N", "C", "Si", "C", "C", "C", "O", "H", "H", "H", "H", "H", "H", "H", "H", "H"],
 "positions": [[2.016, -2.847, 2.408], [1.304, -2.022, 2.009], [0.179, -0.696, 1.322], [0.666, -0.597, -0.485], [0.283, 0.689, -1.219], [-1.187, 1.01, -1.054], [-1.513, 1.142, 0.33], [-1.168, -1.198, 1.604], [0.525, 0.501, 2.104], [1.962, -0.774, -0.537], [0.225, -1.461, -0.99], [0.872, 1.526, -0.833], [0.516, 0.605, -2.282], [-1.802, 0.189, -1.421], [-1.466, 1.912, -1.601], [-1.196, 1.994, 0.635]],
 "forces": [[-0.026, 0.029, -0.014], [0.013, -0.039, 0.034], [0.19, -0.016, 0.015], [3.317, -0.371, -0.131], [0.206, -0.021, -0.052], [-0.005, -0.049, 0.039], [-0.011, 0.004, 0.017], [-0.008, 0.002, -0.023], [-0.011, 0.003, -0.005], [-3.848, 0.498, 0.16], [0.192, -0.036, -0.036], [-0.012, -0.001, -0.005], [-0.004, 0.003, 0.02], [-0.007, 0.004, 0.0], [0.014, 0.002, -0.012], [0.001, -0.008, -0.004]]}

**COCCCOS(C)(=O)=O**

{"atoms": ["C", "O", "C", "C", "C", "O", "S", "C", "O", "O", "H", "H", "H", "H", "H", "H", "H", "H", "H", "H", "H", "H"],
 "positions": [[-1.873, -0.923, 1.687], [-0.903, 0.058, 1.403], [-1.357, 0.963, 0.416], [-0.269, 1.983, 0.159], [1.044, 1.342, -0.219], [0.821, 0.578, -1.431], [1.78, -0.648, -1.696], [1.055, -1.9, -0.692], [3.074, -0.346, -1.181], [1.592, -0.988, -3.06], [-2.795, -0.469, 2.06], [-1.463, -1.579, 2.45], [-2.112, -1.511, 0.795], [-2.27, 1.461, 0.756], [-1.594, 0.418, -0.505], [-0.116, 2.529, 0.988], [-0.595, 2.658, -0.632], [1.816, 2.079, -0.425], [1.391, 0.681, 0.572], [0.071, -2.127, -1.093], [1.705, -2.768, -0.756], [0.985, -1.544, 0.332]],
 "forces": [[-0.012, 0.002, -0.031], [0.021, 0.0, 0.022], [-0.006, -0.06, -0.108], [-0.525, -1.862, -2.835], [0.001, -0.061, -0.066], [0.019, -0.014, 0.002], [0.027, 0.028, 0.01], [0.011, -0.02, -0.019], [-0.035, -0.012, -0.011], [0.003, 0.0, 0.007], [-0.011, 0.003, 0.01], [0.01, -0.003, 0.007], [0.007, 0.005, 0.012], [-0.018, 0.015, 0.013], [-0.007, 0.001, 0.017], [0.539, 1.992, 3.022], [-0.009, -0.038, -0.057], [0.003, 0.008, -0.001], [-0.004, 0.005, -0.008], [0.001, 0.003, 0.005], [-0.01, 0.007, 0.001], [-0.004, 0.002, 0.007]]}

**COCC[C@H](N=O)P(C)C**

{"atoms": ["C", "O", "C", "C", "C", "N", "O", "P", "C", "C", "H", "H", "H", "H", "H", "H", "H", "H", "H", "H", "H", "H", "H", "H"],
 "positions": [[1.376, 0.17, -3.642], [0.983, 0.577, -2.352], [-0.36, 0.234, -2.085], [-0.691, 0.667, -0.671], [0.209, 0.011, 0.362], [0.044, -1.441, 0.526], [-1.027, -1.871, 0.148], [-0.021, 0.784, 2.054], [1.11, -0.238, 3.079], [-1.639, 0.076, 2.552], [0.587, 0.803, -4.642], [1.284, -0.915, -3.757], [2.415, 0.458, -3.771], [-0.502, -0.845, -2.207], [-1.025, 0.74, -2.795], [-0.567, 1.748, -0.594], [-1.734, 0.431, -0.466], [1.264, 0.161, 0.125], [1.02, 0.099, 4.112], [0.89, -1.302, 3.026], [2.138, -0.068, 2.761], [-1.67, -1.012, 2.509], [-1.837, 0.397, 3.574], [-2.429, 0.481, 1.921]],
 "forces": [[-1.99, 1.66, -1.865], [0.06, -0.059, -0.728], [-0.096, -0.068, 0.086], [0.034, 0.003, 0.003], [-0.006, -0.008, 0.025], [0.025, 0.01, -0.004], [-0.024, -0.006, -0.01], [0.007, -0.018, -0.002], [-0.014, 0.004, 0.001], [-0.012, 0.025, -0.029], [2.353, -1.926, 2.932], [-0.26, 0.164, -0.213], [-0.143, 0.198, -0.191], [-0.002, 0.013, -0.003], [0.055, 0.014, -0.034], [-0.01, 0.003, 0.001], [-0.001, 0.002, -0.002], [0.002, 0.002, 0.009], [0.002, -0.001, -0.003], [0.008, 0.01, 0.003], [0.003, -0.004, -0.004], [0.003, -0.01, -0.001], [0.0, 0.001, 0.017], [0.007, -0.009, 0.008]]}

**CC(C)/C=C/OCC1CCC1**

{"atoms": ["C", "C", "C", "C", "C", "O", "C", "C", "C", "C", "C", "H", "H", "H", "H", "H", "H", "H", "H", "H", "H", "H", "H", "H", "H", "H", "H", "H", "H"],
 "positions": [[0.643, -2.717, -2.885], [0.516, -2.787, -1.364], [1.68, -3.579, -0.771], [0.453, -1.409, -0.774], [-0.608, -0.975, -0.088], [-0.793, 0.239, 0.488], [0.271, 1.166, 0.344], [-0.108, 2.449, 1.036], [-0.571, 2.408, 2.51], [-1.574, 3.532, 2.171], [-1.445, 3.136, 0.683], [1.556, -2.187, -3.163], [-0.2, -2.187, -3.324], [0.691, -3.715, -3.32], [-0.416, -3.306, -1.119], [2.625, -3.074, -0.982], [1.583, -3.669, 0.31], [1.731, -4.579, -1.2], [1.314, -0.771, -0.935], [-1.47, -1.606, 0.076], [1.181, 0.743, 0.782], [0.457, 1.341, -0.721], [0.718, 3.154, 0.921], [0.174, 2.597, 3.281], [-1.085, 1.472, 2.718], [-1.101, 4.614, 2.374], [-2.56, 3.485, 2.624], [-2.192, 2.394, 0.408], [-1.427, 3.93, -0.061]],
 "forces": [[-0.011, 0.012, 0.023], [0.007, -0.022, -0.013], [0.007, 0.029, 0.008], [-0.005, 0.009, 0.001], [0.025, 0.026, 0.001], [-0.004, -0.02, -0.006], [0.001, 0.014, 0.002], [0.018, -0.025, 0.013], [0.089, 0.094, 0.002], [0.949, 2.109, 0.367], [0.036, 0.103, 0.009], [0.007, 0.002, -0.007], [0.0, -0.002, -0.004], [0.001, -0.011, -0.004], [0.004, 0.01, 0.0], [-0.011, -0.012, 0.002], [-0.002, -0.002, -0.005], [0.001, -0.009, -0.005], [-0.005, -0.001, 0.004], [-0.02, -0.014, 0.002], [0.0, 0.001, 0.004], [-0.003, -0.003, -0.002], [-0.005, 0.001, 0.004], [-0.021, -0.016, -0.014], [-0.025, 0.003, 0.008], [-1.041, -2.354, -0.431], [0.027, 0.099, 0.024], [-0.014, -0.009, 0.017], [-0.004, -0.012, 0.001]]}

**O=CC#CCCO**

{"atoms": ["O", "C", "C", "C", "C", "C", "O", "H", "H", "H", "H", "H", "H"],
 "positions": [[-0.359, -1.116, 3.418], [0.636, -1.041, 2.733], [0.625, -0.585, 1.362], [0.676, -0.207, 0.213], [0.62, 0.273, -1.163], [-0.827, 0.448, -1.621], [-1.521, 1.391, -0.835], [1.622, -1.323, 3.128], [1.137, -0.43, -1.817], [1.137, 1.231, -1.225], [-1.333, -0.521, -1.615], [-0.838, 0.872, -2.74], [-1.576, 1.048, 0.061]],
 "forces": [[-0.015, 0.005, 0.003], [0.016, -0.017, 0.025], [-0.003, 0.024, -0.078], [-0.011, -0.016, 0.066], [-0.016, 0.041, -0.088], [-0.055, 0.877, -2.188], [0.039, -0.005, -0.134], [-0.002, 0.002, -0.008], [0.002, 0.002, -0.006], [0.01, 0.005, 0.0], [0.005, 0.063, -0.094], [0.023, -0.958, 2.485], [0.006, -0.024, 0.015]]}

**C=CC[C@H](Cl)CCc1ccc(C#N)cc1**

{"atoms": ["C", "C", "C", "C", "Cl", "C", "C", "C", "C", "C", "C", "C", "N", "C", "C", "H", "H", "H", "H", "H", "H", "H", "H", "H", "H", "H", "H", "H", "H"],
 "positions": [[-3.211, 1.795, 2.176], [-3.28, 0.73, 1.38], [-2.39, -0.466, 1.516], [-1.473, -0.684, 0.32], [-2.468, -1.015, -1.148], [-0.503, -1.829, 0.544], [0.49, -2.058, -0.598], [1.332, -0.844, -0.876], [1.038, 0.004, -1.944], [1.786, 1.151, -2.172], [2.848, 1.463, -1.323], [3.624, 2.647, -1.549], [4.251, 3.603, -1.732], [3.158, 0.622, -0.252], [2.4, -0.519, -0.037], [-3.868, 2.642, 2.04], [-2.496, 1.845, 2.987], [-4.006, 0.706, 0.575], [-2.985, -1.371, 1.66], [-1.755, -0.344, 2.396], [-0.939, 0.236, 0.089], [-1.07, -2.744, 0.724], [0.05, -1.602, 1.461], [-0.055, -2.342, -1.498], [1.134, -2.896, -0.329], [-0.04, -0.306, -2.793], [1.553, 1.805, -2.999], [3.985, 0.866, 0.398], [2.646, -1.172, 0.791]],
 "forces": [[-0.022, 0.036, -0.009], [-0.014, -0.039, -0.028], [-0.006, 0.015, -0.011], [-0.027, -0.015, -0.002], [-0.027, -0.012, 0.014], [0.016, 0.021, -0.004], [0.007, -0.042, 0.029], [-0.318, -0.147, -0.189], [-3.109, -0.886, -2.494], [-0.249, -0.011, -0.239], [-0.012, -0.09, 0.07], [-0.001, 0.009, -0.025], [0.005, 0.007, 0.003], [0.015, 0.03, 0.001], [0.019, 0.057, -0.05], [0.013, -0.018, 0.005], [0.011, 0.002, 0.018], [0.017, 0.003, 0.014], [-0.003, -0.004, 0.001], [0.005, -0.001, 0.008], [0.019, 0.017, -0.013], [-0.007, -0.007, 0.001], [0.001, 0.0, 0.004], [0.012, 0.023, -0.008], [0.007, 0.003, 0.004], [3.648, 1.052, 2.9], [0.013, 0.005, 0.003], [0.005, -0.002, 0.003], [-0.021, -0.007, -0.008]]}